## Proton affinities (computed, gas phase, 298.15 K, ±0.5 kcal/mol)

### O=P(O)(O)c1ccc(F)cc1

ion formed                 atom  proton affinity (kcal/mol)
OP(O)(=[OH+])c1ccc(F)cc1   O     207.1
O=P(O)([OH2+])c1ccc(F)cc1  O     175.8

### O=S(=O)(O)Oc1ccc(C(F)(F)F)cc1

ion formed                          atom  proton affinity (kcal/mol)
O=S(O)(=[OH+])Oc1ccc(C(F)(F)F)cc1   O     176.1
O=S(=O)(O)[OH+]c1ccc(C(F)(F)F)cc1   O     162.0
O=S(=O)([OH2+])Oc1ccc(C(F)(F)F)cc1  O     160.2

### O=[N+]([O-])c1ccc(P(=O)(O)O)cc1

ion formed                            atom  proton affinity (kcal/mol)
O=[N+]([O-])c1ccc(P(O)(O)=[OH+])cc1   O     200.8
O=[N+]([O-])c1ccc(P(=O)(O)[OH2+])cc1  O     169.2

### OCCc1ccc(Cl)cc1

ion formed            atom  proton affinity (kcal/mol)
[OH2+]CCc1ccc(Cl)cc1  O     191.0

### OCc1ccc(-c2ccc(Cl)cc2)cc1

ion formed                      atom  proton affinity (kcal/mol)
[OH2+]Cc1ccc(-c2ccc(Cl)cc2)cc1  O     192.7

### OCc1ccc(C2CCC2)cc1

ion formed               atom  proton affinity (kcal/mol)
[OH2+]Cc1ccc(C2CCC2)cc1  O     194.5

### OCc1ccc(Cl)cc1

ion formed           atom  proton affinity (kcal/mol)
[OH2+]Cc1ccc(Cl)cc1  O     189.1

### OCc1ccc(F)cc1

ion formed          atom  proton affinity (kcal/mol)
[OH2+]Cc1ccc(F)cc1  O     189.7

### OOc1ccc(Cc2ccccc2)cc1

ion formed                 atom  proton affinity (kcal/mol)
O[OH+]c1ccc(Cc2ccccc2)cc1  O     179.9